Bond lengths and angles of COc1ccc(/C=N\C(=O)CCN)cc1 (computed, isolated molecules, atoms numbered as in the SMILES, hydrogens last)

bond,length (Å)
C1-O2,1.417
O2-C3,1.353
C3:C4,1.395
C4:C5,1.390
C5:C6,1.396
C6-C7,1.468
C7=N8,1.273
N8-C9,1.389
C9=O10,1.214
C9-C11,1.513
C11-C12,1.517
C12-N13,1.465
C6:C14,1.402
C14:C15,1.380
C15:C3,1.397

angle,value (degrees)
C1-O2-C3,117.2
O2-C3-C4,124.4
O2-C3-C15,115.8
C4-C3-C15,119.9
C3-C4-C5,119.9
C4-C5-C6,120.9
C5-C6-C7,124.9
C5-C6-C14,118.3
C7-C6-C14,116.9
C6-C7-N8,130.6
C7-N8-C9,126.8
N8-C9-O10,122.2
N8-C9-C11,114.2
O10-C9-C11,123.3